Computed effects of one substituent (gas phase, 298.15 K, ±0.03 eV):

Bond dissociation enthalpy

{"substituent": "aminomethyl", "molecule": "NCc1csc(CN)n1", "product": "NCc1[c]sc(CN)n1 + [H]", "bond_dissociation_enthalpy_ev": 5.119}
{"substituent": "benzyl", "molecule": "NCc1csc(Cc2ccccc2)n1", "product": "NCc1[c]sc(Cc2ccccc2)n1 + [H]", "bond_dissociation_enthalpy_ev": 5.127}
{"substituent": "acetyl", "molecule": "CC(=O)c1nc(CN)cs1", "product": "CC(=O)c1nc(CN)[c]s1 + [H]", "bond_dissociation_enthalpy_ev": 5.128}
{"substituent": "formyl", "molecule": "NCc1csc(C=O)n1", "product": "NCc1[c]sc(C=O)n1 + [H]", "bond_dissociation_enthalpy_ev": 5.128}
{"substituent": "ethyl", "molecule": "CCc1nc(CN)cs1", "product": "CCc1nc(CN)[c]s1 + [H]", "bond_dissociation_enthalpy_ev": 5.132}
{"substituent": "carbamoyl", "molecule": "NCc1csc(C(N)=O)n1", "product": "NCc1[c]sc(C(N)=O)n1 + [H]", "bond_dissociation_enthalpy_ev": 5.140}
{"substituent": "hydroxymethyl", "molecule": "NCc1csc(CO)n1", "product": "NCc1[c]sc(CO)n1 + [H]", "bond_dissociation_enthalpy_ev": 5.145}
{"substituent": "amino", "molecule": "NCc1csc(N)n1", "product": "NCc1[c]sc(N)n1 + [H]", "bond_dissociation_enthalpy_ev": 5.147}

{"substituent": "tert-butyl", "molecule": "CSc1ccccc1C(C)(C)C", "product": "CSc1[c]cccc1C(C)(C)C + [H]", "bond_dissociation_enthalpy_ev": 4.775}
{"substituent": "isopropyl", "molecule": "CSc1ccccc1C(C)C", "product": "CSc1[c]cccc1C(C)C + [H]", "bond_dissociation_enthalpy_ev": 4.801}
{"substituent": "H", "molecule": "CSc1ccccc1", "product": "CSc1[c]cccc1 + [H]", "bond_dissociation_enthalpy_ev": 4.822}
{"substituent": "methylthio", "molecule": "CSc1ccccc1SC", "product": "CSc1[c]cccc1SC + [H]", "bond_dissociation_enthalpy_ev": 4.834}
{"substituent": "benzyl", "molecule": "CSc1ccccc1Cc1ccccc1", "product": "CSc1[c]cccc1Cc1ccccc1 + [H]", "bond_dissociation_enthalpy_ev": 4.851}
{"substituent": "methyl", "molecule": "CSc1ccccc1C", "product": "CSc1[c]cccc1C + [H]", "bond_dissociation_enthalpy_ev": 4.901}
{"substituent": "acetoxy", "molecule": "CSc1ccccc1OC(C)=O", "product": "CSc1[c]cccc1OC(C)=O + [H]", "bond_dissociation_enthalpy_ev": 4.906}
{"substituent": "nitro", "molecule": "CSc1ccccc1[N+](=O)[O-]", "product": "CSc1[c]cccc1[N+](=O)[O-] + [H]", "bond_dissociation_enthalpy_ev": 4.933}

Condensation of the acid with methylamine with CN

{"substituent": "carboxy", "molecule": "C#CCN(C(=O)O)C(=O)O", "product": "C#CCN(C(=O)O)C(=O)NC + O", "reaction_enthalpy_ev": -0.400}
{"substituent": "dimethylamino", "molecule": "C#CCN(C(=O)O)N(C)C", "product": "C#CCN(C(=O)NC)N(C)C + O", "reaction_enthalpy_ev": -0.315}
{"substituent": "4-(trifluoromethyl)phenyl", "molecule": "C#CCN(C(=O)O)c1ccc(C(F)(F)F)cc1", "product": "C#CCN(C(=O)NC)c1ccc(C(F)(F)F)cc1 + O", "reaction_enthalpy_ev": -0.265}
{"substituent": "cyanomethyl", "molecule": "C#CCN(CC#N)C(=O)O", "product": "C#CCN(CC#N)C(=O)NC + O", "reaction_enthalpy_ev": -0.211}
{"substituent": "H", "molecule": "C#CCNC(=O)O", "product": "C#CCNC(=O)NC + O", "reaction_enthalpy_ev": -0.170}
{"substituent": "tert-butyl", "molecule": "C#CCN(C(=O)O)C(C)(C)C", "product": "C#CCN(C(=O)NC)C(C)(C)C + O", "reaction_enthalpy_ev": -0.146}